## Bond dissociation enthalpies, computed (isolated molecules, 298.15 K, machine-learned potential, ±2 kJ/mol)

### OCC(CNc1nc2c([nH]1)COCC2)n1ccnn1

bond: radicals formed, bond dissociation enthalpy (kJ/mol)
- C-H: OCC(CNc1nc2c([nH]1)COCC2)n1[c]cnn1 + [H], 510.7
- C-H: OCC(CNc1nc2c([nH]1)COCC2)n1c[c]nn1 + [H], 498.7
- C-N: [NH]CC(CO)n1ccnn1 + [c]1nc2c([nH]1)COCC2, 461.9
- O-H: [O]CC(CNc1nc2c([nH]1)COCC2)n1ccnn1 + [H], 456.7
- C-N: OC[CH]CNc1nc2c([nH]1)COCC2 + C1=CN=N[N]1, 416.7
- C-O: [OH] + [CH2]C(CNc1nc2c([nH]1)COCC2)n1ccnn1, 415.0
- C-H: OCC(CNc1nc2c([nH]1)CO[CH]C2)n1ccnn1 + [H], 406.8
- C-H: O[CH]C(CNc1nc2c([nH]1)COCC2)n1ccnn1 + [H], 404.4
- C-H: OCC([CH]Nc1nc2c([nH]1)COCC2)n1ccnn1 + [H], 402.9
- C-H: OC[C](CNc1nc2c([nH]1)COCC2)n1ccnn1 + [H], 401.1
- C-H: OCC(CNc1nc2c([nH]1)COC[CH]2)n1ccnn1 + [H], 371.8
- C-C: [CH2]O + [CH](CNc1nc2c([nH]1)COCC2)n1ccnn1, 363.4
- C-H: OCC(CNc1nc2c([nH]1)[CH]OCC2)n1ccnn1 + [H], 346.8
- C-C: OC[CH]n1ccnn1 + [CH2]Nc1nc2c([nH]1)COCC2, 346.8
- N-H: OCC(C[N]c1nc2c([nH]1)COCC2)n1ccnn1 + [H], 338.8
- N-H: OCC(CNC1=NC2=C(COCC2)[N]1)n1ccnn1 + [H], 312.3
- C-N: [CH2]C(CO)n1ccnn1 + [NH]c1nc2c([nH]1)COCC2, 296.6

### OCC(F)(C=NO)c1nnsc1Cl

- O-H: [O]CC(F)(C=NO)c1nnsc1Cl + [H], 452.6
- C-H: OCC(F)([C]=NO)c1nnsc1Cl + [H], 446.2
- C-Cl: OCC(F)(C=NO)c1[c]snn1 + [Cl], 406.6
- C-O: [OH] + [CH2]C(F)(C=NO)c1nnsc1Cl, 406.4
- C-H: O[CH]C(F)(C=NO)c1nnsc1Cl + [H], 399.6
- C-C: OC[C](F)C=NO + Clc1[c]nns1, 396.8
- C-F: OC[C](C=NO)c1nnsc1Cl + [F], 396.6
- C-C: OC[C](F)c1nnsc1Cl + [CH]=NO, 367.1
- O-H: [O]N=CC(F)(CO)c1nnsc1Cl + [H], 355.3
- C-C: [CH2]O + ON=C[C](F)c1nnsc1Cl, 310.5
- N-O: [N]=CC(F)(CO)c1nnsc1Cl + [OH], 264.2

### OCC(F)c1ncsn1

- C-H: OCC(F)c1n[c]sn1 + [H], 472.4
- O-H: [O]CC(F)c1ncsn1 + [H], 447.8
- C-C: OC[CH]F + [c]1ncsn1, 442.7
- C-F: OC[CH]c1ncsn1 + [F], 422.6
- C-O: [OH] + [CH2]C(F)c1ncsn1, 401.4
- C-H: O[CH]C(F)c1ncsn1 + [H], 385.5
- C-H: OC[C](F)c1ncsn1 + [H], 376.8
- C-C: [CH2]O + F[CH]c1ncsn1, 332.5